Tautomeric equilibria, calculated (isolated molecules, 298.15 K, ±2 kJ/mol)

tautomer A,tautomer B,ΔH (A to B) (kJ/mol),ΔG (A to B) (kJ/mol)
C=Cc1cccc(C(O)=COC)c1,C=Cc1cccc(C(=O)COC)c1,-26.7,-25.9